# Computed vibrations (gas phase, harmonic)

## N#Cc1ccc(C[C@](O)(F)C#N)cc1, C10H7FN2O

Harmonic vibrations (cm^-1): 32, 50, 66, 114, 147, 169, 193, 270, 293, 318, 368, 408, 417, 439, 487, 497, 548, 558, 589, 642, 656, 708, 751, 764, 844, 854, 867, 935, 976, 991, 1042, 1061, 1092, 1130, 1149, 1202, 1220, 1237, 1289, 1324, 1353, 1354, 1410, 1446, 1482, 1550, 1614, 1663, 2283, 2295, 3074, 3134, 3188, 3195, 3212, 3214, 3814
Zero-point energy: 94.3 kcal/mol
Entropy at 298.15 K (vibrations below 60 cm^-1 counted as 60): 465.0 J/(mol K)
Rotational constants (GHz): 1.722, 0.353, 0.328

## C#C[C@](N)(O)C[C@H]1CO1, C6H9NO2

Harmonic vibrations (cm^-1): 65, 113, 153, 184, 210, 253, 320, 355, 382, 423, 466, 504, 568, 640, 655, 667, 744, 790, 869, 884, 936, 956, 1026, 1050, 1099, 1140, 1163, 1174, 1196, 1250, 1291, 1311, 1362, 1394, 1456, 1471, 1535, 1663, 2170, 3056, 3115, 3116, 3152, 3212, 3461, 3507, 3601, 3806
Zero-point energy: 91.4 kcal/mol
Entropy at 298.15 K (vibrations below 60 cm^-1 counted as 60): 396.0 J/(mol K)
Rotational constants (GHz): 2.592, 1.165, 1.014

## C#C[C@](N)(O)C[C@@H]1CO1, C6H9NO2

Harmonic vibrations (cm^-1): 60, 108, 158, 188, 212, 278, 331, 371, 403, 441, 470, 494, 564, 646, 658, 667, 742, 787, 876, 897, 910, 951, 1020, 1079, 1096, 1134, 1162, 1179, 1188, 1260, 1291, 1318, 1368, 1424, 1454, 1473, 1534, 1665, 2173, 3054, 3118, 3119, 3158, 3217, 3461, 3498, 3586, 3739
Zero-point energy: 91.5 kcal/mol
Entropy at 298.15 K (vibrations below 60 cm^-1 counted as 60): 394.5 J/(mol K)
Rotational constants (GHz): 2.603, 1.209, 1.046

## C#C[C@](N)(O)CCCO, C6H11NO2

Harmonic vibrations (cm^-1): 63, 106, 146, 187, 233, 242, 282, 300, 369, 408, 419, 460, 498, 564, 614, 652, 662, 701, 736, 836, 874, 903, 938, 974, 1041, 1064, 1122, 1125, 1149, 1199, 1277, 1296, 1358, 1372, 1382, 1406, 1431, 1452, 1477, 1483, 1521, 1665, 2165, 3028, 3038, 3041, 3074, 3102, 3106, 3458, 3492, 3578, 3617, 3814
Zero-point energy: 106.5 kcal/mol
Entropy at 298.15 K (vibrations below 60 cm^-1 counted as 60): 404.2 J/(mol K)
Rotational constants (GHz): 2.150, 1.300, 1.148

## C#CC[C@](C)(N)O, C5H9NO

Harmonic vibrations (cm^-1): 93, 140, 233, 306, 326, 336, 378, 402, 422, 439, 489, 599, 645, 664, 804, 859, 912, 933, 972, 1004, 1054, 1151, 1195, 1272, 1308, 1313, 1404, 1460, 1471, 1497, 1502, 1664, 2170, 3054, 3067, 3118, 3135, 3150, 3460, 3498, 3588, 3789
Zero-point energy: 84.7 kcal/mol
Entropy at 298.15 K (vibrations below 60 cm^-1 counted as 60): 360.0 J/(mol K)
Rotational constants (GHz): 4.817, 1.782, 1.763